## Tautomeric equilibria (computed, gas phase, 298.15 K, from a machine-learned potential, ±3 kJ/mol)

tautomer A: tautomer B, ΔH (A to B) (kJ/mol), ΔG (A to B) (kJ/mol), B at equilibrium (%)
O=C(O)CCC(=O)Oc1ccccc1: OC(O)=CC=C(O)Oc1ccccc1, 194, 191, <1
O=C(O)CCC(=O)Oc1ccccc1: O=C(O)CC=C(O)Oc1ccccc1, 103, 105, <1
O=C(O)CCC(=O)Oc1ccccc1: O=C(CC=C(O)O)Oc1ccccc1, 95, 97, <1
CC(=O)Oc1ccccc1: C=C(O)Oc1ccccc1, 102, 104, <1
CC(=O)c1ccccc1: C=C(O)c1ccccc1, 52, 53, <1
O=C(O)Cc1ccccc1: OC(O)=Cc1ccccc1, 88, 89, <1
C#CCC(=O)c1cccc(-c2ccccc2)c1: C#CC=C(O)c1cccc(-c2ccccc2)c1, 12, 12, <1
C#CCC(=O)c1cccc(C(C)(C)C)c1: C#CC=C(O)c1cccc(C(C)(C)C)c1, 12, 13, <1
C#CCC(=O)c1cccc(C(C)=O)c1: C#CC=C(O)c1cccc(C(=C)O)c1, 62, 64, <1
C#CCC(=O)c1cccc(C(C)=O)c1: C#CCC(=O)c1cccc(C(=C)O)c1, 50, 52, <1
C#CCC(=O)c1cccc(C(C)=O)c1: C#CC=C(O)c1cccc(C(C)=O)c1, 11, 11, 1
C#CCC(=O)c1cccc(C(C)C)c1: C#CC=C(O)c1cccc(C(C)C)c1, 12, 12, <1